**Computed bond strengths of C#CCOC(=O)NCC (gas phase, 298.15 K, from a machine-learned potential, ±0.5 kcal/mol)**

bond: radicals formed | bond dissociation enthalpy (kcal/mol)
C-H: [C]#CCOC(=O)NCC + [H] | 133.4
C-C: [C]#C + [CH2]OC(=O)NCC | 120.8
N-H: C#CCOC(=O)[N]CC + [H] | 108.0
C-H: C#CCOC(=O)NC[CH2] + [H] | 102.4
C-N: C#CCO[C]=O + CC[NH] | 102.3
C-O: C#CC[O] + CCN[C]=O | 99.4
C-N: C#CCOC([NH])=O + [CH2]C | 96.6
C-H: C#CCOC(=O)N[CH]C + [H] | 93.6
C-H: C#C[CH]OC(=O)NCC + [H] | 86.8
C-C: C#CCOC(=O)N[CH2] + [CH3] | 84.3
C-O: C#C[CH2] + CCNC([O])=O | 74.5